Vibrations of C/N=C(/Cc1ccccc1)[N+](=O)[O-], C9H10N2O2, computed (isolated molecules, harmonic)

Frequencies (harmonic, cm-1): 25, 42, 52, 69, 120, 186, 224, 247, 287, 320, 365, 410, 460, 486, 559, 573, 627, 641, 710, 750, 796, 844, 857, 860, 917, 936, 990, 1008, 1019, 1029, 1051, 1103, 1117, 1125, 1174, 1199, 1201, 1222, 1232, 1325, 1339, 1366, 1387, 1446, 1470, 1484, 1490, 1521, 1534, 1597, 1635, 1654, 1772, 3042, 3074, 3122, 3136, 3144, 3173, 3179, 3190, 3199, 3210
Zero-point energy: 4.917 eV
Entropy at 298.15 K (vibrations below 60 cm^-1 counted as 60): 459.3 J/(mol K)
Rotational constants (GHz): 1.535, 0.531, 0.478